Computed effects of one substituent (gas phase, 298.15 K, ±2 kJ/mol):

**Addition of hydrogen cyanide to the carbonyl group with C#N**

{"substituent": "bromo", "molecule": "C=CC(O)CC(=O)CBr", "product": "C=CC(O)CC(O)(C#N)CBr", "reaction_enthalpy_kj_per_mol": -52}
{"substituent": "fluoro", "molecule": "C=CC(O)CC(=O)CF", "product": "C=CC(O)CC(O)(C#N)CF", "reaction_enthalpy_kj_per_mol": -52}
{"substituent": "benzyl", "molecule": "C=CC(O)CC(=O)CCc1ccccc1", "product": "C=CC(O)CC(O)(C#N)CCc1ccccc1", "reaction_enthalpy_kj_per_mol": -45}
{"substituent": "phenoxy", "molecule": "C=CC(O)CC(=O)COc1ccccc1", "product": "C=CC(O)CC(O)(C#N)COc1ccccc1", "reaction_enthalpy_kj_per_mol": -42}
{"substituent": "H", "molecule": "C=CC(O)CC(C)=O", "product": "C=CC(O)CC(C)(O)C#N", "reaction_enthalpy_kj_per_mol": -39}
{"substituent": "2-hydroxyethyl", "molecule": "C=CC(O)CC(=O)CCCO", "product": "C=CC(O)CC(O)(C#N)CCCO", "reaction_enthalpy_kj_per_mol": -35}
{"substituent": "trimethylsilyl", "molecule": "C=CC(O)CC(=O)C[Si](C)(C)C", "product": "C=CC(O)CC(O)(C#N)C[Si](C)(C)C", "reaction_enthalpy_kj_per_mol": -30}

**Bond dissociation enthalpy**

{"substituent": "4-cyanophenyl", "molecule": "N#Cc1ccc(COCOCS)cc1", "product": "N#Cc1ccc(COCO[CH]S)cc1 + [H]", "bond_dissociation_enthalpy_kj_per_mol": 395}
{"substituent": "vinyl", "molecule": "C=CCOCOCS", "product": "C=CCOCO[CH]S + [H]", "bond_dissociation_enthalpy_kj_per_mol": 396}
{"substituent": "H", "molecule": "COCOCS", "product": "COCO[CH]S + [H]", "bond_dissociation_enthalpy_kj_per_mol": 398}
{"substituent": "nitro", "molecule": "O=[N+]([O-])COCOCS", "product": "O=[N+]([O-])COCO[CH]S + [H]", "bond_dissociation_enthalpy_kj_per_mol": 398}
{"substituent": "difluoromethyl", "molecule": "FC(F)COCOCS", "product": "FC(F)COCO[CH]S + [H]", "bond_dissociation_enthalpy_kj_per_mol": 399}
{"substituent": "mercapto", "molecule": "SCOCOCS", "product": "S[CH]OCOCS + [H]", "bond_dissociation_enthalpy_kj_per_mol": 400}

**Deprotonation enthalpy**

{"substituent": "bromo", "molecule": "C[Si](C)(C)C(=O)CC(=O)Br", "product": "C[Si](C)(C)C(=O)[CH-]C(=O)Br", "deprotonation_enthalpy_kj_per_mol": 1340}
{"substituent": "methylsulfinyl", "molecule": "CS(=O)C(=O)CC(=O)[Si](C)(C)C", "product": "CS(=O)C(=O)[CH-]C(=O)[Si](C)(C)C", "deprotonation_enthalpy_kj_per_mol": 1359}
{"substituent": "fluoro", "molecule": "C[Si](C)(C)C(=O)CC(=O)F", "product": "C[Si](C)(C)C(=O)[CH-]C(=O)F", "deprotonation_enthalpy_kj_per_mol": 1371}
{"substituent": "allyl", "molecule": "C=CCC(=O)CC(=O)[Si](C)(C)C", "product": "C=CCC(=O)[CH-]C(=O)[Si](C)(C)C", "deprotonation_enthalpy_kj_per_mol": 1396}
{"substituent": "H", "molecule": "C[Si](C)(C)C(=O)CC=O", "product": "C[Si](C)(C)C(=O)[CH-]C=O", "deprotonation_enthalpy_kj_per_mol": 1398}
{"substituent": "amino", "molecule": "C[Si](C)(C)C(=O)CC(N)=O", "product": "C[Si](C)(C)C(=O)[CH-]C(N)=O", "deprotonation_enthalpy_kj_per_mol": 1402}
{"substituent": "methyl", "molecule": "CC(=O)CC(=O)[Si](C)(C)C", "product": "CC(=O)[CH-]C(=O)[Si](C)(C)C", "deprotonation_enthalpy_kj_per_mol": 1406}
{"substituent": "4-aminophenyl", "molecule": "C[Si](C)(C)C(=O)CC(=O)c1ccc(N)cc1", "product": "C[Si](C)(C)C(=O)[CH-]C(=O)c1ccc(N)cc1", "deprotonation_enthalpy_kj_per_mol": 1408}